Calculated heats of reaction (isolated molecules, 298.15 K, from a machine-learned potential, ±0.03 eV)

{"reaction": "CSCNC(=O)CC=O + C#N (hydrogen cyanide) -> CSCNC(=O)CC(O)C#N", "type": "addition of hydrogen cyanide to the carbonyl group", "reaction_enthalpy_ev": -0.678, "gibbs_energy_of_reaction_ev": -0.163}
{"reaction": "CSCNC(=O)CCc1ccccc1 + OO (hydrogen peroxide) -> CS(=O)CNC(=O)CCc1ccccc1 + O (water)", "type": "oxidation of the sulfur atom with hydrogen peroxide", "reaction_enthalpy_ev": -2.237, "gibbs_energy_of_reaction_ev": -2.159}
{"reaction": "CSCNC(=O)CO + ClCl (chlorine) -> O=C(CO)NCSCCl + Cl (hydrogen chloride)", "type": "chlorination of a saturated carbon", "reaction_enthalpy_ev": -1.155, "gibbs_energy_of_reaction_ev": -1.089}
{"reaction": "CSCNC(=O)COS(=O)(=O)O + O (water) -> CSCN + O=C(O)COS(=O)(=O)O", "type": "hydrolysis of the C(=O)-N bond", "reaction_enthalpy_ev": 0.397, "gibbs_energy_of_reaction_ev": 0.299}
{"reaction": "CSCNC(=O)CP(=O)(O)O + ClCl (chlorine) -> O=C(CP(=O)(O)O)NCSCCl + Cl (hydrogen chloride)", "type": "chlorination of a saturated carbon", "reaction_enthalpy_ev": -1.158, "gibbs_energy_of_reaction_ev": -1.113}
{"reaction": "CSCNC(=O)CSC + OO (hydrogen peroxide) -> CSCNC(=O)CS(C)=O + O (water)", "type": "oxidation of the sulfur atom with hydrogen peroxide", "reaction_enthalpy_ev": -2.364, "gibbs_energy_of_reaction_ev": -2.255}
{"reaction": "CSCNC(=O)C[N+](=O)[O-] + C (methane) -> CC[N+](=O)[O-] + CSCNC=O", "type": "exchange of groups with methane", "reaction_enthalpy_ev": 0.202, "gibbs_energy_of_reaction_ev": 0.084}
{"reaction": "CSCNC(=O)Cc1ccccc1 + OO (hydrogen peroxide) -> CS(=O)CNC(=O)Cc1ccccc1 + O (water)", "type": "oxidation of the sulfur atom with hydrogen peroxide", "reaction_enthalpy_ev": -2.308, "gibbs_energy_of_reaction_ev": -2.211}
{"reaction": "CSCNC(C)=O + ClCl (chlorine) -> CC(=O)NCSCCl + Cl (hydrogen chloride)", "type": "chlorination of a saturated carbon", "reaction_enthalpy_ev": -1.193, "gibbs_energy_of_reaction_ev": -1.138}
{"reaction": "C[Si](C)(C)CC(=O)NCC#N + C (methane) -> C#N (hydrogen cyanide) + CCNC(=O)C[Si](C)(C)C", "type": "exchange of groups with methane", "reaction_enthalpy_ev": 0.255, "gibbs_energy_of_reaction_ev": 0.226}
{"reaction": "C[Si](C)(C)CC(=O)NCC1CO1 + C (methane) -> CC(=O)NCC1CO1 + C[Si](C)(C)C", "type": "exchange of groups with methane", "reaction_enthalpy_ev": 0.156, "gibbs_energy_of_reaction_ev": 0.063}
{"reaction": "C[Si](C)(C)CNC(=O)CBr + Cl (hydrogen chloride) -> C[Si](C)(C)CNC(=O)CCl + Br (hydrogen bromide)", "type": "exchange of bromine for chlorine", "reaction_enthalpy_ev": 0.089, "gibbs_energy_of_reaction_ev": 0.085}